Calculated isomers (gas phase, 298.15 K, from a machine-learned potential, ±0.2 kcal/mol)

C6H8N2O2

isomer	enthalpy above the lowest of these (kcal/mol)
C#CCC/C(=N\C)[N+](=O)[O-]	1.2
C#CCC/C(=N/C)[N+](=O)[O-]	0.0

C5H10ClNO

isomer	enthalpy above the lowest of these (kcal/mol)
OCC/C=N/CCCl	0.0
OCC/C=N\CCCl	6.6

C8H12ClN4O2PS

isomer	enthalpy above the lowest of these (kcal/mol)
C=C(N)[C@]1(O[C@@H](S)[P@](C)c2nnc(Cl)o2)CN1	0.0
C=C(N)[C@]1(O[C@H](S)[P@@](C)c2nnc(Cl)o2)CN1	1.0
C=C(N)[C@]1(O[C@@H](S)[P@@](C)c2nnc(Cl)o2)CN1	0.0
C=C(N)[C@]1(O[C@H](S)[P@](C)c2nnc(Cl)o2)CN1	0.1

C12H18F3N3O4S2

isomer	enthalpy above the lowest of these (kcal/mol)
C=C(S)[C@]12N[C@](C(=O)OC)(S(C)(=O)=O)N[C@H]1CCN[C@]2(F)C(F)F	0.0
C=C(S)[C@]12N[C@@](C(=O)OC)(S(C)(=O)=O)N[C@H]1CCN[C@]2(F)C(F)F	2.4
C=C(S)[C@]12N[C@](C(=O)OC)(S(C)(=O)=O)N[C@@H]1CCN[C@]2(F)C(F)F	9.9
C=C(S)[C@]12N[C@](C(=O)OC)(S(C)(=O)=O)N[C@@H]1CCN[C@@]2(F)C(F)F	13.0